## Calculated conformers (isolated molecules, atoms numbered as in the SMILES, hydrogens last, ±0.4 kJ/mol)

### N#Cc1snc(CC(=O)O)c1F

| conformer | shape | energy above the lowest (kJ/mol) |
| --- | --- | --- |
| 1 | N5-C6-C7-C8 109°; C6-C7-C8-O9 3°; C7-C8-O10-H15 -180° | 0.00 |
| 2 | N5-C6-C7-C8 91°; C6-C7-C8-O9 -148°; C7-C8-O10-H15 178° | 4.37 |
| 3 | N5-C6-C7-C8 116°; C6-C7-C8-O9 166°; C7-C8-O10-H15 -179° | 4.52 |
| 4 | N5-C6-C7-C8 46°; C6-C7-C8-O9 145°; C7-C8-O10-H15 8°; hydrogen bond O10-H···N5 1.91 Å | 12.90 |
| 5 | N5-C6-C7-C8 108°; C6-C7-C8-O9 5°; C7-C8-O10-H15 2° | 23.08 |

### COC(=O)[C@@H](C)CBr

| conformer | shape | energy above the lowest (kJ/mol) |
| --- | --- | --- |
| 1 | C1-O2-C3-O4 -1°; O2-C3-C5-C6 105°; C3-C5-C7-Br8 66° | 0.00 |
| 2 | C1-O2-C3-O4 1°; O2-C3-C5-C6 76°; C3-C5-C7-Br8 172° | 1.16 |
| 3 | C1-O2-C3-O4 2°; O2-C3-C5-C6 -76°; C3-C5-C7-Br8 59° | 2.74 |
| 4 | C1-O2-C3-O4 1°; O2-C3-C5-C6 1°; C3-C5-C7-Br8 -65° | 3.51 |
| 5 | C1-O2-C3-O4 0°; O2-C3-C5-C6 -84°; C3-C5-C7-Br8 171° | 4.69 |